Isomers of C11H15N3 (computed, isolated molecules, 298.15 K, ±0.6 kcal/mol):

isomer,enthalpy above the lowest of these (kcal/mol)
CCC[C@](N)(C#N)c1ccc(N)cc1,0.0
CC(C)C[C@](N)(C#N)c1ccncc1,7.7
CN(C)C[C@](N)(C#N)c1ccccc1,17.3